Bond dissociation enthalpies (calculated, gas phase, 298.15 K, some bonds left out, ±0.5 kcal/mol)

O=CCCC(=O)C(F)(F)F:

bond,radicals formed,bond dissociation enthalpy (kcal/mol)
C-C,[CH2]C=O + [CH2]C(=O)C(F)(F)F,77.5
C-C,formyl radical ([CH]=O) + [CH2]CC(=O)C(F)(F)F,84.5
C-C,O=[C]CCC=O + F[C](F)F,85.3
C-C,[CH2]CC=O + O=[C]C(F)(F)F,89.1
C-H,O=[C]CCC(=O)C(F)(F)F + hydrogen atom ([H]),90.6
C-H,O=CC[CH]C(=O)C(F)(F)F + hydrogen atom ([H]),92.5
C-H,O=C[CH]CC(=O)C(F)(F)F + hydrogen atom ([H]),93.0
C-F,O=CCCC(=O)[C](F)F + fluorine atom ([F]),117.1

CC(=O)OCOC(=O)CC=[N+]=[N-]:

bond,radicals formed,bond dissociation enthalpy (kcal/mol)
C-C,CC(=O)OCO[C]=O + [CH2]C=[N+]=[N-],74.2
C-H,CC(=O)OCOC(=O)[CH]C=[N+]=[N-] + hydrogen atom ([H]),74.3
C-C,[CH2]C(=O)OCOC(C)=O + [CH]=[N+]=[N-],81.0
C-O,CC([O])=O + [CH2]OC(=O)CC=[N+]=[N-],89.9
C-C,methyl radical ([CH3]) + [N-]=[N+]=CCC(=O)OCO[C]=O,94.9
C-H,CC(=O)OCOC(=O)C[C]=[N+]=[N-] + hydrogen atom ([H]),95.7
C-O,CC(=O)OC[O] + [N-]=[N+]=CC[C]=O,95.8
C-O,acetyl radical (C[C]=O) + [N-]=[N+]=CCC(=O)OC[O],96.5
C-H,[CH2]C(=O)OCOC(=O)CC=[N+]=[N-] + hydrogen atom ([H]),98.5
C-H,CC(=O)O[CH]OC(=O)CC=[N+]=[N-] + hydrogen atom ([H]),102.2

N#CCCC(=O)SCCF:

bond,radicals formed,bond dissociation enthalpy (kcal/mol)
C-S,N#CCC[C]=O + FCC[S],76.1
C-C,[CH2]C#N + [CH2]C(=O)SCCF,77.4
C-S,N#CCCC(=O)[S] + [CH2]CF,78.4
C-C,[CH2]CC#N + O=[C]SCCF,83.7
C-C,[CH2]SC(=O)CCC#N + [CH2]F,86.0
C-H,N#C[CH]CC(=O)SCCF + hydrogen atom ([H]),93.5
C-H,N#CC[CH]C(=O)SCCF + hydrogen atom ([H]),94.3
C-H,N#CCCC(=O)S[CH]CF + hydrogen atom ([H]),96.3
C-H,N#CCCC(=O)SC[CH]F + hydrogen atom ([H]),98.4
C-F,[CH2]CSC(=O)CCC#N + fluorine atom ([F]),111.3
C-C,[C]#N + [CH2]CC(=O)SCCF,120.1

CC(C)(C)c1cc(O)cc(C(=O)O)c1:

bond,radicals formed,bond dissociation enthalpy (kcal/mol)
C-C,methyl radical ([CH3]) + C[C](C)c1cc(O)cc(C(=O)O)c1,76.3
O-H,CC(C)(C)c1cc([O])cc(C(=O)O)c1 + hydrogen atom ([H]),88.4
C-C,tert-butyl radical (C[C](C)C) + O=C(O)c1c[c]cc(O)c1,99.2
C-H,[CH2]C(C)(C)c1cc(O)cc(C(=O)O)c1 + hydrogen atom ([H]),102.6
C-C,CC(C)(C)c1c[c]cc(O)c1 + O=[C]O,107.2
O-H,CC(C)(C)c1cc(O)cc(C([O])=O)c1 + hydrogen atom ([H]),109.4
C-O,CC(C)(C)c1cc(O)cc([C]=O)c1 + hydroxyl radical ([OH]),109.5
C-O,CC(C)(C)c1c[c]cc(C(=O)O)c1 + hydroxyl radical ([OH]),111.7
C-H,CC(C)(C)c1[c]c(O)cc(C(=O)O)c1 + hydrogen atom ([H]),112.5
C-H,CC(C)(C)c1[c]c(C(=O)O)cc(O)c1 + hydrogen atom ([H]),113.4
C-H,CC(C)(C)c1cc(O)[c]c(C(=O)O)c1 + hydrogen atom ([H]),114.9

CC(=O)OC(C[N+](=O)[O-])S(C)(=O)=O:

bond,radicals formed,bond dissociation enthalpy (kcal/mol)
C-N,[CH2]C(OC(C)=O)S(C)(=O)=O + O=[N+][O-],58.8
C-S,CC(=O)O[CH]C[N+](=O)[O-] + C[S](=O)=O,65.3
C-S,CC(=O)OC(C[N+](=O)[O-])[S](=O)=O + methyl radical ([CH3]),72.7
C-O,CC([O])=O + CS(=O)(=O)[CH]C[N+](=O)[O-],86.5
C-C,CC(=O)O[CH]S(C)(=O)=O + [CH2][N+](=O)[O-],89.5
C-C,methyl radical ([CH3]) + CS(=O)(=O)C(C[N+](=O)[O-])O[C]=O,97.9
C-H,CC(=O)O[C](C[N+](=O)[O-])S(C)(=O)=O + hydrogen atom ([H]),98.3
C-H,CC(=O)OC([CH][N+](=O)[O-])S(C)(=O)=O + hydrogen atom ([H]),98.5
C-H,[CH2]C(=O)OC(C[N+](=O)[O-])S(C)(=O)=O + hydrogen atom ([H]),98.8
C-O,acetyl radical (C[C]=O) + CS(=O)(=O)C([O])C[N+](=O)[O-],99.7
C-H,[CH2]S(=O)(=O)C(C[N+](=O)[O-])OC(C)=O + hydrogen atom ([H]),104.7